# Electron affinities of radicals, computed (isolated molecules, 298.15 K, ±1.8 kJ/mol)

| radical | anion | electron affinity (kJ/mol) |
| --- | --- | --- |
| [C]#CC1C2C=CC12 | [C-]#CC1C2C=CC12 | 298 |